## Computed conformers (isolated molecules, atoms numbered as in the SMILES, hydrogens last, machine-learned potential, ±0.4 kJ/mol)

### CS/C=C\[C@@H](C=O)C(C)=O

conformer	shape	relative energy (kJ/mol)
1	C1-S2-C3-C4 -166°; C3-C4-C5-C6 160°; C4-C5-C6-O7 4°; C4-C5-C8-C9 -15°	0.0
2	C1-S2-C3-C4 158°; C3-C4-C5-C6 86°; C4-C5-C6-O7 127°; C4-C5-C8-C9 163°	0.1
3	C1-S2-C3-C4 -152°; C3-C4-C5-C6 141°; C4-C5-C6-O7 -2°; C4-C5-C8-C9 72°	0.2

### CSSCc1ccc([N+](=O)[O-])cc1

conformer	shape	relative energy (kJ/mol)
1	C1-S2-S3-C4 92°; S2-S3-C4-C5 -60°; S3-C4-C5-C6 -75°; C7-C8-N9-O10 180°	0.0
2	C1-S2-S3-C4 -86°; S2-S3-C4-C5 -65°; S3-C4-C5-C6 100°; C7-C8-N9-O10 0°	5.7
3	C1-S2-S3-C4 -86°; S2-S3-C4-C5 -180°; S3-C4-C5-C6 88°; C7-C8-N9-O10 0°	7.9

### C=CC[C@@H](Cl)CCC(C)C

conformer	shape	relative energy (kJ/mol)
1	C1-C2-C3-C4 120°; C2-C3-C4-Cl5 171°; C3-C4-C6-C7 174°; C4-C6-C7-C8 178°; C6-C7-C8-C9 -174°	0.0
2	C1-C2-C3-C4 117°; C2-C3-C4-Cl5 63°; C3-C4-C6-C7 174°; C4-C6-C7-C8 178°; C6-C7-C8-C9 -175°	0.1
3	C1-C2-C3-C4 -122°; C2-C3-C4-Cl5 64°; C3-C4-C6-C7 180°; C4-C6-C7-C8 -55°; C6-C7-C8-C9 -180°	1.3
4	C1-C2-C3-C4 119°; C2-C3-C4-Cl5 176°; C3-C4-C6-C7 -57°; C4-C6-C7-C8 177°; C6-C7-C8-C9 63°	1.9
5	C1-C2-C3-C4 116°; C2-C3-C4-Cl5 63°; C3-C4-C6-C7 69°; C4-C6-C7-C8 180°; C6-C7-C8-C9 174°	2.9

### C[C@@H](Cl)[C@@H]1CO1

conformer	shape	relative energy (kJ/mol)
1	C1-C2-C4-C5 145°	0.0
2	C1-C2-C4-C5 -98°	7.8

### C[C@@H](Cl)[C@H]1CO1

conformer	shape	relative energy (kJ/mol)
1	C1-C2-C4-C5 -23°	0.0
2	C1-C2-C4-C5 91°	0.5
3	C1-C2-C4-C5 -141°	3.3

### CC(C)[C@@H]1C[C@@H](Cc2ccccc2)C(=O)O1

conformer	shape	relative energy (kJ/mol)
1	C1-C2-C4-C5 -62°; C5-C6-C7-C8 52°; C6-C7-C8-C9 -97°	0.0
2	C1-C2-C4-C5 -64°; C5-C6-C7-C8 52°; C6-C7-C8-C9 80°	3.5
3	C1-C2-C4-C5 -61°; C5-C6-C7-C8 -67°; C6-C7-C8-C9 106°	5.5
4	C1-C2-C4-C5 56°; C5-C6-C7-C8 51°; C6-C7-C8-C9 80°	5.6